**Acidities (computed, isolated molecules, 298.15 K, ±2 kJ/mol)**

**NC(=O)c1ccc([N+](=O)[O-])cc1CO**

{"ion_formed": "[NH-]C(=O)c1ccc([N+](=O)[O-])cc1CO", "atom": "N", "deprotonation_enthalpy_kj_per_mol": 1403}

**CC(C)CC(=S)OCS(C)=O**

{"ion_formed": "CC(C)CC(=S)O[CH-]S(C)=O", "atom": "C", "deprotonation_enthalpy_kj_per_mol": 1505}
{"ion_formed": "[CH2-]S(=O)COC(=S)CC(C)C", "atom": "C", "deprotonation_enthalpy_kj_per_mol": 1524}

**N#CC(=O)C1CO1**

{"ion_formed": "N#CC(=O)[C-]1CO1", "atom": "C", "deprotonation_enthalpy_kj_per_mol": 1477}